Molecules relaxed and distorted: computed positions (Å); atoms in the order of the SMILES, hydrogens last

## CP(C)CC(=O)/C=C/C1CCC1

0.159 eV higher:
29
positions
C 0.862 2.050 -1.027
P -0.797 2.585 -1.614
C -0.516 2.471 -3.419
C -1.831 1.059 -1.332
C -1.192 -0.224 -1.780
O -1.227 -0.556 -2.955
C -0.473 -1.081 -0.813
C -0.343 -0.845 0.499
C 0.428 -1.695 1.436
C -0.216 -2.098 2.788
C 1.165 -1.914 3.453
C 1.559 -1.020 2.259
H 1.223 1.151 -1.526
H 0.844 1.877 0.048
H 1.558 2.865 -1.223
H -1.450 2.663 -3.946
H 0.196 3.247 -3.700
H -0.138 1.497 -3.725
H -2.112 1.042 -0.280
H -2.734 1.213 -1.923
H -0.022 -1.959 -1.259
H -0.800 0.038 0.937
H 0.815 -2.577 0.925
H -0.698 -3.071 2.844
H -0.916 -1.332 3.119
H 1.730 -2.845 3.450
H 1.201 -1.436 4.548
H 2.571 -1.083 1.866
H 1.314 0.025 2.453

Relaxed:
29
positions
C 0.862 2.050 -1.027
P -0.797 2.585 -1.614
C -0.516 2.471 -3.419
C -1.831 1.059 -1.332
C -1.192 -0.224 -1.780
O -1.227 -0.556 -2.955
C -0.473 -1.081 -0.813
C -0.343 -0.845 0.499
C 0.428 -1.695 1.436
C -0.216 -2.098 2.788
C 1.165 -1.914 3.453
C 1.559 -1.020 2.259
H 1.223 1.151 -1.526
H 0.844 1.877 0.048
H 1.558 2.865 -1.223
H -1.450 2.663 -3.946
H 0.196 3.247 -3.700
H -0.138 1.497 -3.725
H -2.112 1.042 -0.280
H -2.734 1.213 -1.923
H -0.022 -1.959 -1.259
H -0.800 0.038 0.937
H 0.815 -2.577 0.925
H -0.698 -3.071 2.844
H -0.916 -1.332 3.119
H 1.730 -2.845 3.450
H 1.198 -1.479 4.448
H 2.571 -1.083 1.866
H 1.314 0.025 2.453

## CSCCCCl

Relaxed:
15
positions
C 2.058 -0.358 1.078
S 0.350 -0.515 1.629
C -0.410 0.788 0.636
C -0.519 0.471 -0.850
C -1.410 -0.713 -1.154
Cl -3.112 -0.374 -0.713
H 2.175 -0.630 0.032
H 2.649 -1.041 1.684
H 2.417 0.658 1.239
H -1.402 0.934 1.061
H 0.154 1.709 0.789
H -0.897 1.351 -1.375
H 0.471 0.255 -1.259
H -1.411 -0.949 -2.214
H -1.111 -1.588 -0.583

3.165 eV higher:
15
positions
C 1.980 -0.249 1.113
S 0.155 -0.452 1.577
C -0.376 0.816 0.662
C -0.578 0.428 -0.884
C -1.350 -0.767 -1.183
Cl -3.134 -0.296 -0.651
H 2.139 -0.770 0.061
H 2.597 -1.091 1.736
H 2.383 0.544 1.255
H -1.418 0.955 1.164
H 0.118 1.777 0.703
H -0.902 1.332 -1.340
H 0.510 0.307 -1.320
H -1.402 -0.811 -2.102
H -1.144 -1.587 -0.510

## OCC[C@H]1CCC=C[C@H]1Br

Relaxed:
23
positions
O 2.028 -1.351 1.884
C 1.494 -0.073 2.211
C 0.068 0.109 1.722
C -0.120 -0.155 0.233
C -1.554 0.091 -0.216
C -1.773 -0.419 -1.635
C -0.649 -0.026 -2.546
C 0.520 0.453 -2.115
C 0.845 0.601 -0.670
Br 0.871 2.546 -0.259
H 1.525 -2.014 2.359
H 1.542 0.100 3.289
H 2.156 0.650 1.739
H -0.591 -0.570 2.272
H -0.255 1.125 1.961
H 0.122 -1.209 0.047
H -1.755 1.165 -0.173
H -2.249 -0.393 0.473
H -2.714 -0.039 -2.037
H -1.865 -1.509 -1.632
H -0.805 -0.144 -3.612
H 1.283 0.750 -2.822
H 1.873 0.310 -0.471

1.009 eV higher:
23
positions
O 2.045 -1.378 1.865
C 1.522 -0.059 2.223
C 0.038 0.157 1.667
C -0.189 -0.197 0.218
C -1.568 0.066 -0.216
C -1.825 -0.436 -1.618
C -0.642 -0.049 -2.602
C 0.516 0.515 -2.112
C 0.747 0.553 -0.651
Br 0.896 2.497 -0.248
H 1.549 -2.022 2.331
H 1.525 0.118 3.326
H 2.131 0.669 1.718
H -0.555 -0.545 2.260
H -0.236 1.136 1.954
H 0.085 -1.214 0.062
H -1.785 1.157 -0.133
H -2.241 -0.376 0.548
H -2.719 -0.006 -2.021
H -1.878 -1.476 -1.678
H -0.811 -0.134 -3.589
H 1.287 0.722 -2.812
H 1.898 0.261 -0.469